Computed conformers (gas phase, atoms numbered as in the SMILES, hydrogens last, ±0.4 kJ/mol):

**N#CN1CCO[C@H]([N+](=O)[O-])C1**

conformer: shape | ΔE (kJ/mol)
- 1: O6-C7-N8-O9 -1° | 0.0
- 2: O6-C7-N8-O9 169° | 12.8
- 3: O6-C7-N8-O9 -22° | 17.5

**C=C[C@H](N/C=C\C#N)C(F)(F)F**

- 1: C1-C2-C3-N4 -12°; C2-C3-N4-C5 152°; C3-N4-C5-C6 166°; C2-C3-C9-F10 -57° | 0.0
- 2: C1-C2-C3-N4 -6°; C2-C3-N4-C5 91°; C3-N4-C5-C6 -158°; C2-C3-C9-F10 -52° | 1.7
- 3: C1-C2-C3-N4 -125°; C2-C3-N4-C5 157°; C3-N4-C5-C6 169°; C2-C3-C9-F10 -60° | 4.2
- 4: C1-C2-C3-N4 -119°; C2-C3-N4-C5 83°; C3-N4-C5-C6 -157°; C2-C3-C9-F10 -54° | 6.0
- 5: C1-C2-C3-N4 -119°; C2-C3-N4-C5 80°; C3-N4-C5-C6 17°; C2-C3-C9-F10 67° | 6.6

**C1CCCC(SC[C@]23CCCC[C@H]2SCS3)CC1**

- 1: C4-C5-S6-C7 73°; C5-S6-C7-C8 176°; S6-C7-C8-C9 61°; C7 on C8 axial; S16 on C8 equatorial; S14 on C13 axial | 0.0
- 2: C4-C5-S6-C7 -64°; C5-S6-C7-C8 -71°; S6-C7-C8-C9 -40°; C7 on C8 axial; S16 on C8 equatorial; S14 on C13 axial | 0.4
- 3: C4-C5-S6-C7 -158°; C5-S6-C7-C8 97°; S6-C7-C8-C9 -62°; C7 on C8 axial; S16 on C8 equatorial; S14 on C13 axial | 3.6
- 4: C4-C5-S6-C7 -72°; C5-S6-C7-C8 -106°; S6-C7-C8-C9 -179°; C7 on C8 axial; S16 on C8 equatorial; S14 on C13 axial | 4.9
- 5: C4-C5-S6-C7 -165°; C5-S6-C7-C8 156°; S6-C7-C8-C9 -73° | 6.4

**C1CCCC(SC[C@]23CCCC[C@@H]2SCS3)CC1**

- 1: C4-C5-S6-C7 162°; C5-S6-C7-C8 -101°; S6-C7-C8-C9 -60°; C7 on C8 axial; S16 on C8 equatorial; S14 on C13 equatorial | 0.0
- 2: C4-C5-S6-C7 170°; C5-S6-C7-C8 -68°; S6-C7-C8-C9 -37°; C7 on C8 axial; S16 on C8 equatorial; S14 on C13 equatorial | 4.1
- 3: C4-C5-S6-C7 -47°; C5-S6-C7-C8 -89°; S6-C7-C8-C9 -54°; C7 on C8 axial; S16 on C8 equatorial; S14 on C13 equatorial | 5.5
- 4: C4-C5-S6-C7 67°; C5-S6-C7-C8 104°; S6-C7-C8-C9 -63°; C7 on C8 axial; S16 on C8 equatorial; S14 on C13 equatorial | 5.6
- 5: C4-C5-S6-C7 -64°; C5-S6-C7-C8 -142°; S6-C7-C8-C9 -52°; C7 on C8 axial; S16 on C8 equatorial; S14 on C13 equatorial | 9.3

**COC[C@H](C(=O)O)C(=O)NCC#N**

- 1: C1-O2-C3-C4 75°; O2-C3-C4-C5 -173°; C3-C4-C5-O6 21°; C4-C5-O7-H20 10°; C3-C4-C8-O9 162°; hydrogen bond O7-H···O9 1.68 Å; hydrogen bond N10-H···O2 1.87 Å | 0.0
- 2: C1-O2-C3-C4 178°; O2-C3-C4-C5 -65°; C3-C4-C5-O6 -143°; C4-C5-O7-H20 -3°; C3-C4-C8-O9 -39°; hydrogen bond O7-H···O2 1.72 Å; hydrogen bond N10-H···O6 1.83 Å | 1.5
- 3: C1-O2-C3-C4 -159°; O2-C3-C4-C5 75°; C3-C4-C5-O6 15°; C4-C5-O7-H20 6°; C3-C4-C8-O9 -174°; hydrogen bond O7-H···O9 1.80 Å; hydrogen bond N10-H···O2 1.92 Å | 3.1
- 4: C1-O2-C3-C4 178°; O2-C3-C4-C5 52°; C3-C4-C5-O6 -118°; C4-C5-O7-H20 -179°; C3-C4-C8-O9 -137°; hydrogen bond N10-H···O2 2.03 Å | 4.8
- 5: C1-O2-C3-C4 -86°; O2-C3-C4-C5 -63°; C3-C4-C5-O6 -142°; C4-C5-O7-H20 -5°; C3-C4-C8-O9 -46°; hydrogen bond O7-H···O2 1.73 Å; hydrogen bond N10-H···O6 1.84 Å | 5.2